Calculated geometry (isolated molecules, Å, at the energy minimum)

20
C5H11NOS2
H -0.6079 -2.2626 -1.6842
H -0.2760 0.8102 -2.5994
H -0.9599 -1.2098 0.4577
S -1.0677 1.8027 0.8298
H 2.8510 -0.6891 -0.4244
S -0.2845 -0.4250 -3.1168
C -1.3065 0.9863 2.4247
C -0.1582 -1.2871 -1.5142
H -1.9263 -0.3095 -0.7406
H 1.6623 1.3414 0.5334
C -0.9158 -0.5472 -0.4178
H -1.9032 0.0820 2.3295
H 1.9824 0.2647 -1.6456
N -0.2101 0.6889 -0.1054
O 1.1643 -1.5491 -1.1045
H -1.8556 1.7040 3.0327
C 1.8687 -0.3660 -0.7600
C 1.1527 0.3998 0.3361
H -0.3602 0.7671 2.9138
H 1.1503 -0.2017 1.2553
SMILES: CSN1CCO[C@H](S)C1

23
C7H13NOS
H -2.3619 -0.2697 -0.4641
C 1.0135 0.4667 -0.2408
H -1.0616 -0.5593 -2.5364
H 2.6063 -0.4542 0.8832
C -0.4886 0.7639 -0.1646
H -0.8525 1.4169 3.1269
H -0.9992 -0.1775 2.3744
C 1.2961 -0.2908 -1.5342
C -0.8440 -1.2002 -1.6712
H 1.0737 0.3554 -2.3939
C -0.5201 0.8046 2.2912
O 0.5420 -1.4845 -1.6347
H -0.7150 1.4404 -0.9951
H -1.3493 -2.1525 -1.8159
S 1.2548 0.5774 2.5118
H -1.7894 1.7656 1.0409
C -1.2995 -0.5162 -0.3919
C 1.5283 -0.3137 0.9638
H -1.1789 -1.2113 0.4399
N -0.8114 1.5036 1.0538
H 2.3433 -0.5856 -1.5884
H 1.0721 -1.3018 1.0197
H 1.5411 1.4230 -0.2745
SMILES: C1C[C@H]2NCSC[C@H]2CO1